**Isomers (computed, isolated molecules, 298.15 K)**

C5H7N3O4 (±2 kJ/mol)

isomer: ΔH relative to the lowest isomer listed (kJ/mol)
COC(=O)[C@](N)(C#N)C[N+](=O)[O-]: 220.1
CC(=O)N[C@](O)(C#N)C[N+](=O)[O-]: 180.6
CC(=O)NC[C@](O)(C#N)[N+](=O)[O-]: 179.8
CC(=O)N[C@H]1NC(=O)[C@H]1[N+](=O)[O-]: 174.0
[N-]=[N+]=NC(=O)C[C@H](O)CC(=O)O: 0.0

C10H15ClO (±2 kJ/mol)

C=C[C@H](CCl)C[C@H](C=C)[C@@H]1CO1: 126.8
C=C[C@H](CCl)C[C@@H](C=C)C(C)=O: 2.8
C=C[C@H](CC(C)=O)C[C@H](Cl)C=C: 0.0

C8H14FNO (±0.9 kJ/mol)

C=C[C@H](OC/C=C\F)N(C)C: 0.4
C=C[C@H](OC/C=C/F)N(C)C: 0.0

C7H5F3N6O (±3 kJ/mol)

O[C@H](c1ccnnn1)n1ncc(C(F)(F)F)n1: 163.9
FC(F)(F)O[C@H](c1ccnnc1)c1nn[nH]n1: 121.2
O=C(Nc1cn[nH]c1)c1cn(C(F)(F)F)nn1: 0.0

C12H13NOS (±1 kJ/mol)

CC(=O)N/C=C/C=C\C=C/c1cccs1: 12.9
CC(=O)N/C=C/C=C/C=C\c1cccs1: 7.1
CC(=O)N/C=C/C=C\C=C\c1cccs1: 0.3
CC(=O)N/C=C/C=C/C=C/c1cccs1: 0.0

C8H13NO3 (±2 kJ/mol)

CN(C)C(=O)CCC(=O)[C@H]1CO1: 230.9
CC(=O)[C@H]1C[C@@H](N(C)C)C(=O)O1: 154.8
CC(C)[C@H]1C[C@@H](C(N)=O)OC1=O: 12.8
CC(C)[C@H]1C[C@@H](C(N)=O)C(=O)O1: 0.0

C5H8O3 (±0.8 kJ/mol)

C[C@H](C(=O)O)[C@@H]1CO1: 1.6
C[C@H](C(=O)O)[C@H]1CO1: 0.0

C11H12N2S (±3 kJ/mol)

CN(C)CC(=S)c1ccc(C#N)cc1: 113.5
CN(C)c1cccnc1-c1cccs1: 64.7
c1nc2cc(SCC3CC3)ccc2[nH]1: 60.8
CSc1cc(Cc2ccccc2)n[nH]1: 46.8
CN(C)c1csc(-c2ccccc2)n1: 18.7
CN(C)c1nccc2ccc(S)cc12: 11.4
c1ccc(CCCc2cnsn2)cc1: 0.4
NCc1csc(Cc2ccccc2)n1: 0.0